**Computed conformers (isolated molecules, atoms numbered as in the SMILES, hydrogens last, ±0.004 eV)**

CCOC(=O)c1c(NC)cc(Cl)c(C(=O)CN)c1F:

conformer: shape, ΔE (eV)
- 1: C1-C2-O3-C4 179°; C2-O3-C4-O5 0°; O3-C4-C6-C7 -179°; C6-C7-N8-C9 -180°; C11-C13-C14-O15 -63°; hydrogen bond N8-H···O5 1.81 Å, 0.000
- 2: C1-C2-O3-C4 82°; C2-O3-C4-O5 2°; O3-C4-C6-C7 -175°; C6-C7-N8-C9 -179°; C11-C13-C14-O15 -64°; hydrogen bond N8-H···O5 1.82 Å, 0.012
- 3: C1-C2-O3-C4 82°; C2-O3-C4-O5 3°; O3-C4-C6-C7 -166°; C6-C7-N8-C9 -180°; C11-C13-C14-O15 -60°; hydrogen bond N8-H···O5 1.83 Å, 0.012
- 4: C1-C2-O3-C4 -82°; C2-O3-C4-O5 0°; O3-C4-C6-C7 -166°; C6-C7-N8-C9 -179°; C11-C13-C14-O15 -61°; hydrogen bond N8-H···O5 1.83 Å, 0.013
- 5: C1-C2-O3-C4 -82°; C2-O3-C4-O5 -2°; O3-C4-C6-C7 166°; C6-C7-N8-C9 -178°; C11-C13-C14-O15 -37°; hydrogen bond N8-H···O5 1.83 Å, 0.084

CCOC(=O)c1ccc(OC)c(C)c1C(=O)OC[C@H](CO)[N+](=O)[O-]:

- 1: C1-C2-O3-C4 -81°; C2-O3-C4-O5 -2°; O3-C4-C6-C7 1°; C8-C9-O10-C11 1°; C12-C14-C15-O16 -82°; hydrogen bond O21-H···O24 2.12 Å, 0.000
- 2: C1-C2-O3-C4 179°; C2-O3-C4-O5 1°; O3-C4-C6-C7 -25°; C8-C9-O10-C11 0°; C12-C14-C15-O16 -61°; hydrogen bond O21-H···O23 2.14 Å, 0.005
- 3: C1-C2-O3-C4 84°; C2-O3-C4-O5 1°; O3-C4-C6-C7 -6°; C8-C9-O10-C11 -1°; C12-C14-C15-O16 -73°; hydrogen bond O21-H···O24 2.13 Å, 0.018
- 4: C1-C2-O3-C4 -179°; C2-O3-C4-O5 2°; O3-C4-C6-C7 19°; C8-C9-O10-C11 0°; C12-C14-C15-O16 -91°; hydrogen bond O21-H···O5 2.01 Å, 0.053
- 5: C1-C2-O3-C4 81°; C2-O3-C4-O5 0°; O3-C4-C6-C7 25°; C8-C9-O10-C11 0°; C12-C14-C15-O16 64°; hydrogen bond O21-H···O23 2.13 Å, 0.078

CCOC(=O)c1ccc(SC)cn1:

- 1: C1-C2-O3-C4 180°; C2-O3-C4-O5 0°; O3-C4-C6-C7 178°; C8-C9-S10-C11 -2°, 0.000
- 2: C1-C2-O3-C4 -180°; C2-O3-C4-O5 0°; O3-C4-C6-C7 -180°; C8-C9-S10-C11 179°, 0.001
- 3: C1-C2-O3-C4 83°; C2-O3-C4-O5 1°; O3-C4-C6-C7 -175°; C8-C9-S10-C11 1°, 0.008
- 4: C1-C2-O3-C4 -82°; C2-O3-C4-O5 -1°; O3-C4-C6-C7 -179°; C8-C9-S10-C11 179°, 0.008

CCOC(=O)c1cccc2ccc(Cl)c(NC(C)=O)c12:

- 1: C1-C2-O3-C4 173°; C2-O3-C4-O5 2°; O3-C4-C6-C7 -79°; C13-C15-N16-C17 84°; C15-N16-C17-C18 -2°, 0.000
- 2: C1-C2-O3-C4 -179°; C2-O3-C4-O5 -1°; O3-C4-C6-C7 -49°; C13-C15-N16-C17 67°; C15-N16-C17-C18 180°; hydrogen bond N16-H···O5 1.95 Å, 0.047
- 3: C1-C2-O3-C4 180°; C2-O3-C4-O5 5°; O3-C4-C6-C7 -92°; C13-C15-N16-C17 -77°; C15-N16-C17-C18 -8°, 0.053

CCOC(=O)c1n[nH]cc1N[C@H](CO)Oc1ncc[nH]1:

- 1: C1-C2-O3-C4 -179°; C2-O3-C4-O5 0°; O3-C4-C6-N7 5°; C9-C10-N11-C12 20°; C10-N11-C12-C13 -177°; hydrogen bond N11-H···O5 2.14 Å; hydrogen bond O14-H···N17 1.89 Å, 0.000
- 2: C1-C2-O3-C4 -83°; C2-O3-C4-O5 0°; O3-C4-C6-N7 -159°; C9-C10-N11-C12 -73°; C10-N11-C12-C13 66°, 0.060
- 3: C1-C2-O3-C4 177°; C2-O3-C4-O5 0°; O3-C4-C6-N7 4°; C9-C10-N11-C12 20°; C10-N11-C12-C13 -174°; hydrogen bond N11-H···O5 2.15 Å, 0.080
- 4: C1-C2-O3-C4 -83°; C2-O3-C4-O5 0°; O3-C4-C6-N7 8°; C9-C10-N11-C12 22°; C10-N11-C12-C13 -78°; hydrogen bond N11-H···O5 2.18 Å; hydrogen bond O14-H···N17 2.00 Å, 0.088
- 5: C1-C2-O3-C4 180°; C2-O3-C4-O5 1°; O3-C4-C6-N7 -175°; C9-C10-N11-C12 18°; C10-N11-C12-C13 -176°; hydrogen bond O14-H···N17 1.89 Å, 0.097

CCOC(=O)c1nn[nH]n1:

- 1: C1-C2-O3-C4 179°; C2-O3-C4-O5 0°; O3-C4-C6-N7 0°, 0.000
- 2: C1-C2-O3-C4 -83°; C2-O3-C4-O5 -1°; O3-C4-C6-N7 -3°, 0.006
- 3: C1-C2-O3-C4 180°; C2-O3-C4-O5 0°; O3-C4-C6-N7 -180°, 0.011
- 4: C1-C2-O3-C4 163°; C2-O3-C4-O5 -170°; O3-C4-C6-N7 41°, 0.317